Distorted molecules: computed positions (Å) and forces (eV/Å, ±0.009); atoms in the order of the SMILES, hydrogens last

## CCC(=O)O/N=C/C#N

Energy above the relaxed shape: 3.284 eV

atom x y z Fx Fy Fz
C1 -0.162 -1.976 1.955 -1.029 1.827 -1.672
C2 0.076 -0.875 0.790 0.832 -2.042 3.697
C3 -1.203 -0.408 0.330 13.081 3.842 -3.257
O4 -2.172 -0.858 0.221 -12.657 -4.279 -0.362
O5 -0.797 0.613 -0.749 -3.638 -0.457 0.673
N6 0.371 1.232 -0.839 -0.634 1.011 -2.652
C7 0.252 1.986 -1.951 -0.478 -1.636 3.632
C8 1.415 2.651 -2.133 -2.104 -0.804 -0.346
N9 2.367 3.196 -2.322 5.164 2.964 -0.984
H10 -0.717 -2.728 1.346 1.668 -1.003 1.017
H11 0.753 -2.040 2.660 -1.840 -0.777 -1.480
H12 -1.093 -1.607 2.448 1.131 0.149 0.565
H13 0.860 -1.089 0.040 -0.989 0.088 0.260
H14 0.334 -0.015 1.306 1.816 1.766 1.092
H15 -0.658 2.311 -2.421 -0.325 -0.648 -0.184

## [SiH3][C@H]1C=C1Cl

Energy above the relaxed shape: 2.619 eV

atom x y z Fx Fy Fz
Si1 0.296 -0.850 -1.305 -0.276 5.624 0.159
C2 -0.587 -0.251 0.336 -5.243 -2.007 -9.290
C3 0.117 -0.029 1.427 5.551 2.722 8.746
C4 -0.296 1.103 0.831 3.020 -6.016 2.319
Cl5 -0.632 2.593 1.059 -1.036 4.820 0.064
H6 -0.295 -0.207 -2.571 -0.017 -0.859 0.688
H7 0.643 -2.132 -1.365 0.610 -3.679 -0.316
H8 1.580 -0.027 -1.206 -0.414 -0.582 0.013
H9 -1.697 -0.349 0.251 0.350 -1.181 0.730
H10 0.818 -0.467 2.399 -2.543 1.158 -3.113

## C=C[C@H](Br)CO

Energy above the relaxed shape: 0.356 eV

atom x y z Fx Fy Fz
C1 -0.930 0.940 -1.832 0.005 -0.019 0.027
C2 -0.960 0.319 -0.654 0.018 -0.001 -0.011
C3 0.202 -0.422 -0.102 0.089 0.032 -0.098
Br4 -0.292 -2.322 0.096 -0.006 -0.009 0.014
C5 0.634 0.089 1.261 4.478 0.322 -3.772
O6 1.754 -0.585 1.778 0.156 -0.103 0.024
H7 -0.052 0.903 -2.462 0.005 -0.003 -0.004
H8 -1.782 1.494 -2.195 -0.017 0.014 -0.005
H9 -1.849 0.352 -0.035 -0.013 0.005 -0.004
H10 1.042 -0.432 -0.791 -0.007 -0.004 -0.019
H11 -0.115 0.054 1.865 -4.788 -0.269 3.921
H12 0.929 1.132 1.143 0.076 0.016 -0.081
H13 1.523 -1.517 1.847 0.007 0.019 0.011